Enthalpies of isomers (computed, gas phase, 298.15 K, machine-learned potential, ±0.015 eV)

C11H12N2O2

{"isomer": "O=Cc1cc(/C=N\\O)cc2c1CNCC2", "delta_h_relative_to_the_lowest_isomer_listed_ev": 0.086}
{"isomer": "O=Cc1cc(/C=N/O)cc2c1CNCC2", "delta_h_relative_to_the_lowest_isomer_listed_ev": 0.000}

C4H9NO2Si

{"isomer": "O=CCC(=O)NC[SiH3]", "delta_h_relative_to_the_lowest_isomer_listed_ev": 0.580}
{"isomer": "N#CCO[SiH2]CCO", "delta_h_relative_to_the_lowest_isomer_listed_ev": 0.000}
{"isomer": "O=C1N[C@H]([SiH3])[C@H]1CO", "delta_h_relative_to_the_lowest_isomer_listed_ev": 1.149}

C19H29N3O2

{"isomer": "CC(C)[C@H](C)[C@@H](C)c1cc2nc[nH]c2c2c1OCC[C@]2(O)N(C)C", "delta_h_relative_to_the_lowest_isomer_listed_ev": 0.008}
{"isomer": "CC(C)[C@H](C)[C@H](C)c1cc2nc[nH]c2c2c1OCC[C@@]2(O)N(C)C", "delta_h_relative_to_the_lowest_isomer_listed_ev": 0.049}
{"isomer": "CC(C)[C@H](C)[C@@H](C)c1cc2nc[nH]c2c2c1OCC[C@@]2(O)N(C)C", "delta_h_relative_to_the_lowest_isomer_listed_ev": 0.000}
{"isomer": "CC(C)[C@H](C)[C@H](C)c1cc2nc[nH]c2c2c1OCC[C@]2(O)N(C)C", "delta_h_relative_to_the_lowest_isomer_listed_ev": 0.047}